# Electron affinities of radicals (calculated, isolated molecules, 298.15 K, from a machine-learned potential, ±0.4 kcal/mol)

radical	anion	electron affinity (kcal/mol)
CCC[CH]S(C)=O	CCC[CH-]S(C)=O	34.8
[CH2]S(=O)CCCC	[CH2-]S(=O)CCCC	40.7